A relaxed molecule, computed positions (Å). Atoms in the order of the SMILES, hydrogens last

**C#CC[C@H](Cl)CO**

Bonds of each atom but hydrogen, with their lengths:
C1: C2 1.206, H8 1.061
C2: C1 1.206, C3 1.461
C3: C2 1.461, C4 1.525, H9 1.090, H10 1.089
C4: C3 1.525, Cl5 1.799, C6 1.518, H11 1.088
Cl5: C4 1.799
C6: C4 1.518, O7 1.410, H12 1.090, H13 1.092
O7: C6 1.410, H14 0.962

Angles: C1–C2–C3 178°, C2–C3–C4 111°, C3–C4–Cl5 109°, C3–C4–C6 113°, Cl5–C4–C6 108°, C4–C6–O7 113°

C4 [C@H]: H11, Cl5, C6 anticlockwise seen from C3

atom x y z
C1 0.018 -1.267 2.491
C2 -0.474 -0.615 1.604
C3 -1.027 0.201 0.526
C4 0.089 0.892 -0.251
Cl5 -0.652 2.053 -1.408
C6 0.963 -0.073 -1.031
O7 0.227 -0.839 -1.958
H8 0.434 -1.847 3.276
H9 -1.600 -0.423 -0.160
H10 -1.699 0.951 0.940
H11 0.705 1.489 0.418
H12 1.404 -0.779 -0.328
H13 1.766 0.483 -1.520
H14 -0.150 -0.229 -2.599